Reaction energies, computed (gas phase, 298.15 K, ±3 kJ/mol)

reaction,type,reaction enthalpy (kJ/mol),ΔG (kJ/mol)
CN(CC(C)(C)C)C(=O)CC(=O)O + methanol (CO) = COC(=O)CC(=O)N(C)CC(C)(C)C + water (O),esterification with methanol,-10,-4
CN(CC(C)(C)C)C(=O)CC(C)(C)C + methane (C) = neopentane (CC(C)(C)C) + CN(C)C(=O)CC(C)(C)C,exchange of groups with methane,17,6
CN(CC(C)(C)C)C(=O)CC=O + hydrogen peroxide (OO) = CN(CC(C)(C)C)C(=O)CC(=O)O + water (O),oxidation of the C(=O)-H group with hydrogen peroxide,-378,-371
CN(CC(C)(C)C)C(=O)CCN + water (O) = CNCC(C)(C)C + NCCC(=O)O,hydrolysis of the C(=O)-N bond,26,16
CN(CC(C)(C)C)C(=O)CCO = C=CC(=O)N(C)CC(C)(C)C + water (O),loss of water,52,3
CN(CC(C)(C)C)C(=O)CCl + methane (C) = neopentane (CC(C)(C)C) + CN(C)C(=O)CCl,exchange of groups with methane,16,7
CN(CC(C)(C)C)C(=O)CF + water (O) = CNCC(C)(C)C + O=C(O)CF,hydrolysis of the C(=O)-N bond,28,19
CN(CC(C)(C)C)C(=O)CO = CN(CC(C)(C)C)C(=O)C=O + hydrogen ([H][H]),loss of hydrogen from the alcohol,103,65